## Proton affinities (calculated, isolated molecules, 298.15 K, from a machine-learned potential, ±2 kJ/mol)

### Nc1cc(S)n[nH]1

ion formed: atom | proton affinity (kJ/mol)
Nc1cc(S)[nH+][nH]1: N | 931
[NH3+]c1cc(S)n[nH]1: N | 819
Nc1cc([SH2+])n[nH]1: S | 804

### O=Cc1cc(F)[nH]n1

O=Cc1cc(F)[nH][nH+]1: N | 844
[OH+]=Cc1cc(F)[nH]n1: O | 819

### O=Cc1cc(S)[nH]n1

O=Cc1cc(S)[nH][nH+]1: N | 864
[OH+]=Cc1cc(S)[nH]n1: O | 835
O=Cc1cc([SH2+])[nH]n1: S | 713

### OCc1cc(F)[nH]n1

OCc1cc(F)[nH][nH+]1: N | 901

### OCc1cc(S)[nH]n1

OCc1cc(S)[nH][nH+]1: N | 917
OCc1cc([SH2+])[nH]n1: S | 746

### Oc1cc(S)n[nH]1

Oc1cc(S)[nH+][nH]1: N | 905
Oc1cc([SH2+])n[nH]1: S | 789
[OH2+]c1cc(S)n[nH]1: O | 673

### C#Cc1cncc(C)c1

C#Cc1c[nH+]cc(C)c1: N | 935

### C=Cc1cncc(C)c1

C=Cc1c[nH+]cc(C)c1: N | 951

### C=Cc1cncc(S)c1

C=Cc1c[nH+]cc(S)c1: N | 933
C=Cc1cncc([SH2+])c1: S | 769

### CCc1cncc(C)c1

CCc1c[nH+]cc(C)c1: N | 959

### CCc1cncc(N)c1

CCc1c[nH+]cc(N)c1: N | 969
CCc1cncc([NH3+])c1: N | 863

### COc1cncc(O)c1

COc1c[nH+]cc(O)c1: N | 943
C[OH+]c1cncc(O)c1: O | 760
COc1cncc([OH2+])c1: O | 727